## Vibrations of COC(=O)/C(=C\C(C)=O)C1CC1, C9H12O3, calculated (isolated molecules, harmonic)

Vibrational wavenumbers, cm⁻¹: 27, 47, 77, 93, 111, 130, 146, 157, 203, 225, 256, 305, 334, 366, 416, 579, 598, 626, 690, 751, 792, 833, 850, 860, 883, 930, 945, 977, 1018, 1043, 1053, 1082, 1089, 1136, 1153, 1183, 1200, 1209, 1221, 1230, 1297, 1370, 1398, 1427, 1473, 1474, 1477, 1484, 1495, 1507, 1516, 1674, 1755, 1792, 3041, 3066, 3110, 3150, 3151, 3157, 3167, 3169, 3177, 3182, 3239, 3251
Zero-point energy: 5.320 eV
Entropy at 298.15 K (vibrations below 60 cm^-1 counted as 60): 479.4 J/(mol K)
Rotational constants (GHz): 1.011, 0.843, 0.535